**Conformers (computed, gas phase, atoms numbered as in the SMILES, hydrogens last, machine-learned potential, ±0.1 kcal/mol)**

Clc1cnc(C2CC2)nc1

conformer: shape; ΔE (kcal/mol)
1: N4-C5-C6-C7 -146°; 0.00
2: N4-C5-C6-C7 -55°; 4.92

FC(F)(F)c1cnc(Cc2ccccc2)nc1

conformer: shape | ΔE (kcal/mol)
1: F1-C2-C5-C6 -90°; N7-C8-C9-C10 -88°; C8-C9-C10-C11 -89° | 0.00
2: F1-C2-C5-C6 -89°; N7-C8-C9-C10 89°; C8-C9-C10-C11 89° | 0.02
3: F1-C2-C5-C6 -43°; N7-C8-C9-C10 -86°; C8-C9-C10-C11 -92° | 0.03

FC(F)(F)c1ncc(C2CC2)cn1

1: F1-C2-C5-N6 -89°; C7-C8-C9-C10 145° | 0.00
2: F1-C2-C5-N6 -89°; C7-C8-C9-C10 -126° | 0.89